Conformers, calculated (gas phase, atoms numbered as in the SMILES, hydrogens last, machine-learned potential, ±0.1 kcal/mol)

C[S@@](=O)[C@H]1CC[C@H]1Cc1ccccc1:

conformer	shape	energy above the lowest (kcal/mol)
1	C1-S2-C4-C5 78°; C6-C7-C8-C9 -68°; C7-C8-C9-C10 94°	0.00
2	C1-S2-C4-C5 79°; C6-C7-C8-C9 -166°; C7-C8-C9-C10 80°	0.14
3	C1-S2-C4-C5 -175°; C6-C7-C8-C9 -175°; C7-C8-C9-C10 57°	0.44
4	C1-S2-C4-C5 -177°; C6-C7-C8-C9 -62°; C7-C8-C9-C10 96°	0.95
5	C1-S2-C4-C5 -171°; C6-C7-C8-C9 -74°; C7-C8-C9-C10 101°	1.06

C[S@@](=O)[C@@H]1CC[C@@H]1c1ccc([N+](=O)[O-])cc1:

conformer	shape	energy above the lowest (kcal/mol)
1	C1-S2-C4-C5 -78°; C6-C7-C8-C9 148°; C10-C11-N12-O13 2°	0.00
2	C1-S2-C4-C5 -175°; C6-C7-C8-C9 154°; C10-C11-N12-O13 0°	1.39
3	C1-S2-C4-C5 -81°; C6-C7-C8-C9 -34°; C10-C11-N12-O13 0°	1.89
4	C1-S2-C4-C5 180°; C6-C7-C8-C9 146°; C10-C11-N12-O13 -178°	2.80

C[S@@](=O)[C@@H]1CC[C@H]1c1ccc([N+](=O)[O-])cc1:

conformer	shape	energy above the lowest (kcal/mol)
1	C1-S2-C4-C5 -64°; C6-C7-C8-C9 49°; C10-C11-N12-O13 0°	0.00
2	C1-S2-C4-C5 -65°; C6-C7-C8-C9 172°; C10-C11-N12-O13 -180°	0.12
3	C1-S2-C4-C5 177°; C6-C7-C8-C9 55°; C10-C11-N12-O13 1°	1.58
4	C1-S2-C4-C5 68°; C6-C7-C8-C9 -36°; C10-C11-N12-O13 178°	1.86

C[S@@](=O)[C@H]1CC[C@@H]1c1ccc([N+](=O)[O-])cc1:

conformer	shape	energy above the lowest (kcal/mol)
1	C1-S2-C4-C5 -172°; C6-C7-C8-C9 -54°; C10-C11-N12-O13 1°	0.00
2	C1-S2-C4-C5 72°; C6-C7-C8-C9 -149°; C10-C11-N12-O13 -1°	0.53

C[S@@](=O)[C@@H]1CC[C@@H]1c1ccncc1:

conformer	shape	energy above the lowest (kcal/mol)
1	C1-S2-C4-C5 -78°; C6-C7-C8-C9 149°	0.00
2	C1-S2-C4-C5 -176°; C6-C7-C8-C9 -27°	0.86
3	C1-S2-C4-C5 -82°; C6-C7-C8-C9 145°	2.01
4	C1-S2-C4-C5 179°; C6-C7-C8-C9 147°	2.30

C[S@@](=O)[C@H]1CC[C@@H]1c1ccncc1:

conformer	shape	energy above the lowest (kcal/mol)
1	C1-S2-C4-C5 -171°; C6-C7-C8-C9 -55°	0.00
2	C1-S2-C4-C5 71°; C6-C7-C8-C9 -148°	0.92
3	C1-S2-C4-C5 84°; C6-C7-C8-C9 -8°	3.13